# Geometry and vibrations (calculated, gas phase, Å, at the energy minimum)

## C=CC1(C=C)C[C@H]2CCC[C@H]3N([Si](C)(C)CNC)CC[C@]231, C18H32N2Si

Frequencies (harmonic, cm-1): 24, 49, 58, 66, 84, 96, 104, 115, 120, 130, 137, 151, 159, 180, 186, 202, 214, 221, 229, 254, 269, 283, 292, 301, 308, 337, 375, 392, 404, 436, 441, 485, 499, 529, 556, 599, 638, 644, 656, 672, 685, 689, 725, 726, 761, 767, 788, 820, 829, 838, 857, 866, 881, 891, 901, 920, 925, 928, 945, 974, 978, 984, 1001, 1003, 1023, 1036, 1038, 1064, 1077, 1085, 1106, 1123, 1126, 1143, 1146, 1162, 1174, 1176, 1181, 1202, 1211, 1224, 1238, 1248, 1254, 1280, 1284, 1288, 1289, 1296, 1299, 1302, 1318, 1323, 1334, 1348, 1354, 1362, 1372, 1379, 1388, 1439, 1448, 1451, 1452, 1458, 1460, 1467, 1471, 1478, 1492, 1493, 1502, 1506, 1506, 1508, 1522, 1526, 1530, 1676, 1686, 2878, 2923, 2954, 3002, 3009, 3019, 3028, 3029, 3030, 3047, 3050, 3062, 3064, 3064, 3067, 3080, 3086, 3099, 3103, 3111, 3111, 3115, 3120, 3122, 3126, 3131, 3138, 3148, 3156, 3230, 3239, 3531
Zero-point energy: 1237 kJ/mol
Entropy at 298.15 K (vibrations below 60 cm^-1 counted as 60): 671.9 J/(mol K)
Rotational constants (GHz): 0.410, 0.231, 0.220

53
C=CC1(C=C)C[C@H]2CCC[C@H]3N([Si](C)(C)CNC)CC[C@]231 C18H32N2Si
C -2.1193 1.9129 3.6384
C -1.9624 1.1412 2.5639
C -0.6714 0.6127 1.9897
C -0.8914 -0.8566 1.7730
C -0.3010 -1.8329 2.4623
C 0.5816 1.0735 2.7591
C 0.7988 2.2169 1.7416
C 2.2038 2.3433 1.1700
C 2.7753 1.0061 0.6556
C 1.7380 0.0715 -0.0204
C 0.5179 0.8852 -0.3992
N -0.5714 0.2485 -1.1350
Si -0.3864 -0.7144 -2.5605
C -2.0989 -1.1425 -3.1540
C 0.5690 0.1776 -3.9011
C 0.5352 -2.3007 -2.1530
N -0.0289 -2.9565 -0.9799
C 0.7517 -4.1050 -0.5560
C -1.7426 1.1477 -0.9942
C -1.3050 2.2389 0.0028
C -0.2044 1.5359 0.7798
H -3.1070 2.2188 3.9520
H -1.2870 2.2603 4.2334
H -2.8526 0.8375 2.0199
H -1.6442 -1.1124 1.0340
H -0.5574 -2.8688 2.2893
H 0.4480 -1.6268 3.2157
H 0.4482 1.3464 3.8030
H 1.3762 0.3322 2.7006
H 0.4378 3.1747 2.1184
H 2.1869 3.0739 0.3579
H 2.8770 2.7482 1.9285
H 3.5762 1.2314 -0.0491
H 3.2465 0.4721 1.4810
H 2.1829 -0.3768 -0.9088
H 1.4581 -0.7467 0.6413
H 0.9096 1.7357 -0.9870
H -2.6795 -0.2614 -3.4280
H -2.0363 -1.7859 -4.0333
H -2.6412 -1.6885 -2.3814
H 0.7101 -0.4559 -4.7788
H 0.0447 1.0793 -4.2232
H 1.5578 0.4780 -3.5481
H 1.6199 -2.1236 -2.0607
H 0.4207 -2.9680 -3.0160
H -0.0817 -2.2879 -0.2223
H 0.7008 -4.8792 -1.3218
H 0.3397 -4.5152 0.3650
H 1.8123 -3.8681 -0.3901
H -2.0464 1.5916 -1.9460
H -2.6010 0.5885 -0.6100
H -0.8789 3.0912 -0.5307
H -2.1282 2.6024 0.6122

## C=CC1(C=C)C[C@H]2CCC[C@H]3N([Si](C)(C)CNC)CC[C@@]231, C18H32N2Si

Frequencies (harmonic, cm-1): 14, 33, 50, 65, 72, 86, 93, 99, 110, 126, 133, 151, 168, 185, 188, 190, 203, 217, 251, 259, 265, 281, 295, 303, 331, 348, 352, 374, 411, 431, 443, 470, 493, 526, 556, 577, 600, 641, 649, 683, 689, 696, 704, 719, 752, 782, 799, 808, 830, 842, 860, 862, 871, 896, 917, 924, 927, 932, 947, 966, 968, 980, 997, 1014, 1025, 1033, 1050, 1058, 1079, 1094, 1107, 1122, 1124, 1138, 1141, 1154, 1170, 1174, 1186, 1208, 1218, 1223, 1230, 1260, 1262, 1263, 1272, 1284, 1287, 1288, 1300, 1315, 1318, 1327, 1334, 1342, 1349, 1361, 1364, 1372, 1396, 1444, 1451, 1453, 1456, 1457, 1460, 1467, 1469, 1478, 1484, 1492, 1494, 1503, 1504, 1506, 1513, 1522, 1535, 1681, 1688, 2916, 2968, 2997, 3014, 3020, 3020, 3020, 3023, 3026, 3032, 3037, 3054, 3065, 3068, 3069, 3074, 3077, 3087, 3101, 3104, 3105, 3107, 3115, 3121, 3123, 3125, 3127, 3147, 3148, 3231, 3234, 3522
Zero-point energy: 1236 kJ/mol
Entropy at 298.15 K (vibrations below 60 cm^-1 counted as 60): 678.1 J/(mol K)
Rotational constants (GHz): 0.369, 0.236, 0.212

53
C=CC1(C=C)C[C@H]2CCC[C@H]3N([Si](C)(C)CNC)CC[C@@]231 C18H32N2Si
C -1.4751 0.4746 3.3509
C -1.1786 0.7345 2.0783
C -2.0164 0.4016 0.8728
C -2.4177 1.6965 0.2388
C -3.6682 2.0952 0.0101
C -3.0962 -0.7057 1.0935
C -1.9768 -1.7262 0.8053
C -1.9286 -3.1105 0.2077
C -0.4201 -3.4222 0.1168
C 0.4146 -2.3523 -0.6170
C 0.2048 -0.8776 -0.1689
N 0.6034 0.0772 -1.1953
Si 2.1660 0.7369 -1.4097
C 3.2686 -0.2557 -2.5503
C 1.9853 2.4588 -2.1139
C 3.0122 0.7986 0.2682
N 2.2915 1.6086 1.2470
C 3.0098 1.7298 2.5060
C -0.5176 0.2624 -2.1283
C -1.6941 -0.5189 -1.5116
C -1.2850 -0.6661 -0.0411
H -2.3838 -0.0347 3.6414
H -0.8036 0.7740 4.1435
H -0.2454 1.2427 1.8477
H -1.5951 2.3577 -0.0209
H -4.5168 1.4751 0.2665
H -3.8740 3.0596 -0.4317
H -3.8371 -0.6706 0.2951
H -3.6046 -0.7485 2.0546
H -1.3997 -1.7786 1.7343
H -2.3986 -3.1473 -0.7773
H -2.4202 -3.8577 0.8332
H -0.0454 -3.5246 1.1393
H -0.2568 -4.3851 -0.3704
H 0.1912 -2.4003 -1.6852
H 1.4749 -2.6012 -0.5226
H 0.7301 -0.6791 0.7678
H 3.4299 -1.2624 -2.1609
H 4.2444 0.2168 -2.6790
H 2.8151 -0.3542 -3.5384
H 2.9617 2.9301 -2.2395
H 1.5057 2.4359 -3.0939
H 1.3785 3.0959 -1.4681
H 3.0851 -0.2231 0.6580
H 4.0550 1.1330 0.1281
H 2.1330 2.5320 0.8657
H 3.0760 0.7465 2.9714
H 2.4644 2.3873 3.1815
H 4.0317 2.1137 2.3882
H -0.7635 1.3234 -2.2224
H -0.2907 -0.1103 -3.1322
H -1.7865 -1.4928 -1.9886
H -2.6365 0.0072 -1.6448